Relaxed molecules: calculated positions (bohr); atoms in the order of the SMILES, hydrogens last

**CS[C@H]1C=C[C@@H](c2ccc(C(F)(F)F)cc2)C=C1**

Bonds of each atom but hydrogen, with their lengths:
C1: S2 3.399, H19 2.056, H20 2.056, H21 2.057
S2: C1 3.399, C3 3.457
C3: S2 3.457, C4 2.822, C18 2.824, H22 2.069
C4: C3 2.822, C5 2.522, H23 2.047
C5: C4 2.522, C6 2.841, H24 2.047
C6: C5 2.841, C7 2.868, C17 2.840, H25 2.073
C7: C6 2.868, C8 2.638, C16 2.629
C8: C7 2.638, C9 2.619, H26 2.042
C9: C8 2.619, C10 2.631, H27 2.042
C10: C9 2.631, C11 2.833, C15 2.624
C11: C10 2.833, F12 2.535, F13 2.527, F14 2.528
F12: C11 2.535
F13: C11 2.527
F14: C11 2.528
C15: C10 2.624, C16 2.629, H28 2.041
C16: C7 2.629, C15 2.629, H29 2.044
C17: C6 2.840, C18 2.521, H30 2.048
C18: C3 2.824, C17 2.521, H31 2.047

Angles: C1–S2–C3 100°, S2–C3–C4 111°, S2–C3–C18 111°, C4–C3–C18 113°, C3–C4–C5 124°, C4–C5–C6 124°, C5–C6–C7 111°, C5–C6–C17 112°, C7–C6–C17 111°, C6–C7–C8 120°, C6–C7–C16 121°, C8–C7–C16 119°, C7–C8–C9 121°, C8–C9–C10 120°, C9–C10–C11 120°, C9–C10–C15 120°, C11–C10–C15 120°, C10–C11–F12 112°, C10–C11–F13 112°, C10–C11–F14 112°, F12–C11–F13 107°, F12–C11–F14 107°, F13–C11–F14 107°, C10–C15–C16 120°, C7–C16–C15 121°, C6–C17–C18 124°, C3–C18–C17 124°

C6 [C@@H]: H25, C7, C17 clockwise seen from C5

C1: at (0.032, -1.563, 6.378)
S2: at (-3.075, -2.716, 7.133)
C3: at (-4.610, -2.440, 4.048)
C4: at (-4.749, 0.251, 3.210)
C5: at (-3.943, 1.055, 0.960)
C6: at (-2.861, -0.649, -1.039)
C7: at (-0.372, 0.367, -2.038)
C8: at (1.708, 0.606, -0.433)
C9: at (3.989, 1.532, -1.327)
C10: at (4.213, 2.229, -3.854)
C11: at (6.649, 3.321, -4.802)
F12: at (6.714, 5.840, -4.528)
F13: at (8.647, 2.401, -3.559)
F14: at (7.006, 2.846, -7.259)
C15: at (2.162, 2.005, -5.475)
C16: at (-0.118, 1.072, -4.558)
C17: at (-2.588, -3.321, -0.116)
C18: at (-3.391, -4.122, 2.135)
H19: at (1.121, -1.642, 8.120)
H20: at (-0.050, 0.384, 5.722)
H21: at (0.933, -2.755, 4.965)
H22: at (-6.510, -3.137, 4.477)
H23: at (-5.534, 1.584, 4.550)
H24: at (-4.089, 3.040, 0.482)
H25: at (-4.170, -0.659, -2.646)
H26: at (1.529, 0.058, 1.526)
H27: at (5.593, 1.706, -0.076)
H28: at (2.346, 2.542, -7.435)
H29: at (-1.714, 0.893, -5.823)
H30: at (-1.710, -4.648, -1.405)
H31: at (-3.155, -6.084, 2.668)

**CCCOC(=O)Cc1ccco1**

Bonds of each atom but hydrogen, with their lengths:
C1: C2 2.874, H13 2.058, H14 2.062, H15 2.059
C2: C1 2.874, C3 2.862, H16 2.064, H17 2.060
C3: C2 2.862, O4 2.722, H18 2.056, H19 2.057
O4: C3 2.722, C5 2.533
C5: O4 2.533, O6 2.274, C7 2.862
O6: C5 2.274
C7: C5 2.862, C8 2.806, H20 2.058, H21 2.056
C8: C7 2.806, C9 2.562, O12 2.576
C9: C8 2.562, C10 2.709, H22 2.032
C10: C9 2.709, C11 2.558, H23 2.030
C11: C10 2.558, O12 2.572, H24 2.029
O12: C8 2.576, C11 2.572

Angles: C1–C2–C3 113°, C2–C3–O4 111°, C3–O4–C5 116°, O4–C5–O6 125°, O4–C5–C7 111°, O6–C5–C7 125°, C5–C7–C8 112°, C7–C8–C9 134°, C7–C8–O12 116°, C9–C8–O12 110°, C8–C9–C10 106°, C9–C10–C11 106°, C10–C11–O12 111°, C8–O12–C11 107°

C1: at (-0.384, 0.929, 4.377)
C2: at (-2.077, -1.361, 3.987)
C3: at (-4.055, -0.941, 1.961)
O4: at (-2.874, -0.325, -0.413)
C5: at (-2.026, -2.292, -1.765)
O6: at (-2.389, -4.475, -1.243)
C7: at (-0.533, -1.385, -4.032)
C8: at (1.621, 0.241, -3.265)
C9: at (2.245, 2.686, -3.707)
C10: at (4.543, 3.144, -2.348)
C11: at (5.126, 0.941, -1.186)
O12: at (3.367, -0.857, -1.722)
H13: at (1.005, 0.574, 5.853)
H14: at (-1.490, 2.580, 4.926)
H15: at (0.632, 1.399, 2.649)
H16: at (-3.070, -1.827, 5.735)
H17: at (-0.954, -3.012, 3.479)
H18: at (-5.240, -2.602, 1.709)
H19: at (-5.223, 0.697, 2.388)
H20: at (-1.776, -0.287, -5.251)
H21: at (0.107, -3.050, -5.054)
H22: at (1.191, 4.000, -4.843)
H23: at (5.606, 4.871, -2.255)
H24: at (6.650, 0.357, 0.020)